Computed forces (±0.009 eV/Å), one bond to hydrogen stretched or pressed. Atoms in the order of the SMILES, hydrogens last

| molecule | bond | relaxed length (Å) | length (Å) | force on H, away from its neighbour (eV/Å) | energy above the relaxed shape (eV) |
| --- | --- | --- | --- | --- | --- |
| C=CCCN(C=O)CC=O | C6–H18 | 1.099 | 1.429 | -4.085 | 0.930 |
| CC#CCOC(=O)OCC(C)=O | C11–H21 | 1.089 | 1.198 | -2.662 | 0.161 |